## Bond dissociation enthalpy by substituent (calculated, gas phase, 298.15 K, from a machine-learned potential, ±0.5 kcal/mol)

substituent: molecule; product; bond dissociation enthalpy (kcal/mol)
4-aminophenyl: Nc1ccc(C2CC2)cc1 ((4-aminophenyl)cyclopropane); Nc1ccc(C2[CH]C2)cc1 + [H]; 107.9
2-hydroxyethyl: OCCC1CC1 ((2-hydroxyethyl)cyclopropane); OCCC1[CH]C1 + [H]; 108.8
4-methoxyphenyl: COc1ccc(C2CC2)cc1 ((4-methoxyphenyl)cyclopropane); COc1ccc(C2[CH]C2)cc1 + [H]; 108.0
4-methylphenyl: Cc1ccc(C2CC2)cc1 ((4-methylphenyl)cyclopropane); Cc1ccc(C2[CH]C2)cc1 + [H]; 108.1
dihydroxyboryl: OB(O)C1CC1 (dihydroxyborylcyclopropane); OB(O)C1[CH]C1 + [H]; 108.1
tert-butyl: CC(C)(C)C1CC1 (tert-butylcyclopropane); CC(C)(C)C1[CH]C1 + [H]; 108.1
vinyl: C=CC1CC1 (vinylcyclopropane); C=CC1[CH]C1 + [H]; 107.3
methoxymethyl: COCC1CC1 (methoxymethylcyclopropane); COCC1[CH]C1 + [H]; 108.8
formyl: O=CC1CC1 (formylcyclopropane); O=CC1[CH]C1 + [H]; 109.5
chloromethyl: ClCC1CC1 (chloromethylcyclopropane); ClCC1[CH]C1 + [H]; 109.0
hydroxymethyl: OCC1CC1 (hydroxymethylcyclopropane); OCC1[CH]C1 + [H]; 108.8
4-nitrophenyl: O=[N+]([O-])c1ccc(C2CC2)cc1 ((4-nitrophenyl)cyclopropane); O=[N+]([O-])c1ccc(C2[CH]C2)cc1 + [H]; 108.5
dimethylamino: CN(C)C1CC1 (dimethylaminocyclopropane); CN(C)C1[CH]C1 + [H]; 109.4
ethyl: CCC1CC1 (ethylcyclopropane); CCC1[CH]C1 + [H]; 108.7
H: C1CC1 (cyclopropane); [CH]1CC1 + [H]; 108.7
2-furyl: c1coc(C2CC2)c1 (2-cyclopropylfuran); [CH]1CC1c1ccco1 + [H]; 108.1
carboxy: O=C(O)C1CC1 (carboxycyclopropane); O=C(O)C1[CH]C1 + [H]; 109.7
fluoro: FC1CC1 (fluorocyclopropane); FC1[CH]C1 + [H]; 108.6
phenyl: c1ccc(C2CC2)cc1 (cyclopropylbenzene); [CH]1CC1c1ccccc1 + [H]; 108.2
trifluoromethoxy: FC(F)(F)OC1CC1 (trifluoromethoxycyclopropane); FC(F)(F)OC1[CH]C1 + [H]; 109.3